Vibrations, calculated (isolated molecules, harmonic)

**CC(C)(CC=O)c1nc(C[C@@H]2CC[C@H]3CCO[C@@H]32)nc(Cl)c1O, C17H23ClN2O3**

Harmonic vibrations (cm^-1): 12, 27, 39, 47, 60, 80, 92, 98, 101, 156, 170, 186, 200, 211, 226, 233, 248, 280, 296, 297, 311, 329, 338, 373, 379, 397, 414, 435, 445, 448, 491, 532, 568, 595, 604, 614, 636, 655, 669, 707, 765, 793, 798, 822, 828, 840, 859, 901, 907, 936, 937, 950, 956, 965, 969, 990, 998, 1006, 1012, 1058, 1078, 1080, 1089, 1133, 1144, 1160, 1163, 1193, 1195, 1200, 1206, 1210, 1219, 1234, 1241, 1251, 1280, 1285, 1288, 1300, 1310, 1317, 1320, 1325, 1334, 1369, 1374, 1390, 1399, 1404, 1411, 1420, 1422, 1433, 1450, 1465, 1469, 1486, 1488, 1493, 1494, 1503, 1508, 1514, 1521, 1529, 1588, 1622, 1767, 2944, 2944, 3024, 3038, 3041, 3042, 3047, 3047, 3051, 3056, 3058, 3091, 3093, 3103, 3105, 3109, 3113, 3119, 3120, 3122, 3130, 3149, 3745
Zero-point energy: 1009 kJ/mol
Entropy at 298.15 K (vibrations below 60 cm^-1 counted as 60): 649.2 J/(mol K)
Rotational constants (GHz): 0.313, 0.190, 0.158

**C=CCN1C=CCC1, C7H11N**

Harmonic vibrations (cm^-1): 78, 86, 145, 226, 325, 375, 416, 488, 574, 675, 719, 792, 852, 915, 920, 937, 945, 947, 980, 1010, 1023, 1076, 1118, 1156, 1180, 1212, 1221, 1260, 1302, 1312, 1316, 1345, 1382, 1420, 1461, 1490, 1495, 1515, 1651, 1696, 2948, 2957, 3024, 3060, 3098, 3116, 3142, 3162, 3213, 3237, 3246
Zero-point energy: 438 kJ/mol
Entropy at 298.15 K (vibrations below 60 cm^-1 counted as 60): 365.7 J/(mol K)
Rotational constants (GHz): 5.503, 1.224, 1.062

**COC(CC1CC1)(OC)C1CC1, C10H18O2**

Harmonic vibrations (cm^-1): 59, 81, 100, 117, 121, 144, 175, 188, 212, 228, 265, 307, 332, 364, 391, 432, 488, 569, 647, 707, 783, 797, 820, 838, 842, 874, 913, 945, 966, 974, 990, 1047, 1055, 1068, 1075, 1086, 1099, 1132, 1144, 1146, 1174, 1184, 1187, 1193, 1204, 1206, 1210, 1225, 1227, 1235, 1250, 1295, 1357, 1425, 1430, 1462, 1468, 1471, 1476, 1479, 1500, 1508, 1514, 1519, 1520, 1526, 3026, 3029, 3038, 3090, 3097, 3098, 3137, 3138, 3139, 3144, 3146, 3153, 3175, 3184, 3225, 3236, 3238, 3251
Zero-point energy: 702 kJ/mol
Entropy at 298.15 K (vibrations below 60 cm^-1 counted as 60): 474.5 J/(mol K)
Rotational constants (GHz): 1.207, 0.723, 0.623